## Enthalpies of isomers, calculated (gas phase, 298.15 K)

### C11H15N3O3S (±0.3 kcal/mol)

isomer	ΔH relative to the lowest isomer listed (kcal/mol)
CC(=O)N[C@H]1NCCC[C@H]1C(=O)Oc1cncs1	0.0
CC(=O)N[C@H]1NCCC[C@@H]1C(=O)Oc1cncs1	0.6

### C14H17ClO2 (±0.7 kcal/mol)

isomer	ΔH relative to the lowest isomer listed (kcal/mol)
C=C(C)C[C@H](C)OC(=O)Cc1ccc(Cl)cc1	11.6
COC(=O)[C@@H]1CC[C@@H](c2ccc(Cl)cc2)CC1	0.0
O=C(CCc1ccccc1Cl)[C@H]1CCCOC1	17.4
CC(=O)O[C@H](Cc1ccc(Cl)cc1)C1CCC1	18.6
C=C(C)CC(=O)O[C@H](C)Cc1ccc(Cl)cc1	11.8
CC(C)(C)CC(=O)/C=C(\O)c1ccc(Cl)cc1	6.0

### C11H20O4S (±0.3 kcal/mol)

isomer	ΔH relative to the lowest isomer listed (kcal/mol)
CC(C)(C)[C@]12OCC[C@H]1OC[C@H]2S(C)(=O)=O	0.0
CC(C)(C)[C@]12OCC[C@@H]1OC[C@H]2S(C)(=O)=O	24.4
CC(C)(C)[C@]12OCC[C@@H]1OC[C@@H]2S(C)(=O)=O	33.6
CC(C)(C)[C@]12OCC[C@H]1OC[C@@H]2S(C)(=O)=O	6.9

### C9H11F3S (±0.6 kcal/mol)

isomer	ΔH relative to the lowest isomer listed (kcal/mol)
CC(C)(C)c1ccc(C(F)(F)F)s1	3.8
Cc1cc(C(C)C)c(C(F)(F)F)s1	3.6
Cc1ccc(C(C)(C)C(F)(F)F)s1	0.0
C=C[C@H](S/C=C/C(=C)C)C(F)(F)F	42.5
CC(C)(C)c1cscc1C(F)(F)F	6.6
C=CC[C@H](C=C)S/C=C/C(F)(F)F	47.3

### C7H13NO3 (±0.5 kcal/mol)

isomer	ΔH relative to the lowest isomer listed (kcal/mol)
NCOC(=O)OCC1CCC1	0.0
NC(=O)COCOCC1CC1	16.4
NCCOC(=O)OCC1CC1	7.7
C=CCOC(=O)OCN(C)C	10.1
C=CCCOC(=O)OCCN	2.1

### C14H20 (±0.2 kcal/mol)

isomer	ΔH relative to the lowest isomer listed (kcal/mol)
CC(C)(C)C/C=C\Cc1ccccc1	1.2
CC(C)(C)C/C=C/Cc1ccccc1	0.0

### C10H17F3O (±0.6 kcal/mol)

isomer	ΔH relative to the lowest isomer listed (kcal/mol)
CC(C)(C)C1(OC(F)(F)F)CCCC1	10.1
CCO[C@H]1CC[C@@H](F)C[C@H](C(F)F)C1	27.0
C[C@H]1C[C@@H](C)[C@H](C)C[C@H]1OC(F)(F)F	0.0
CC(C)(C)[C@H]1CC[C@@H](OC(F)(F)F)C1	6.8
CC(C)(C)[C@H]1CCC[C@@H](C(F)(F)F)O1	9.3

### C11H16N8O4 (±0.3 kcal/mol)

isomer	ΔH relative to the lowest isomer listed (kcal/mol)
COC(=O)C(=O)N(C(=O)N1CNC[C@H]2NCC[C@H]21)c1nn[nH]n1	0.0
COC(=O)C(=O)N(C(=O)N1CNC[C@H]2NCC[C@@H]21)c1nn[nH]n1	5.8